Enthalpies of isomers, calculated (isolated molecules, 298.15 K)

C6H7NO2S2 (±2 kJ/mol)

isomer,ΔH relative to the lowest isomer listed (kJ/mol)
CS(=O)(=O)c1cc(S)ccn1,52
COC(=O)c1csc(SC)n1,0
OC[C@]1(S)Cc2ncoc2S1,98
CS(=O)(=O)c1cnccc1S,53

C11H13NO (±1 kJ/mol)

isomer,ΔH relative to the lowest isomer listed (kJ/mol)
C=C(C)CO/C=C\c1ccncc1,0
C=C(C)CO/C=C/c1ccncc1,2

C10H13N7O3 (±4 kJ/mol)

isomer,ΔH relative to the lowest isomer listed (kJ/mol)
COC(=O)c1ncc(CCO)c(N(C)c2nn[nH]n2)n1,0
NCN(C(=O)c1nc[nH]n1)c1ccc(NO)c(NO)c1,160

C10H19ClNP (±1 kJ/mol)

isomer,ΔH relative to the lowest isomer listed (kJ/mol)
CP(C)N1[C@H](Cl)CC[C@H]2CCC[C@H]21,1
CP(C)N1[C@H]2CCC[C@H]2CC[C@H]1Cl,0
CP(C)N1[C@H](Cl)CC[C@@H]2CCC[C@H]21,1
CP(C)N1[C@H]2CCC[C@@H]2CC[C@H]1Cl,20

C13H21N7O2 (±1.3 kJ/mol)

isomer,ΔH relative to the lowest isomer listed (kJ/mol)
CN[C@H]1CN(C(C)C)C[C@H](/N=C/c2onnc2C#N)[C@@H]1NO,12
CN[C@H]1CN(C(C)C)C[C@H](/N=C\c2onnc2C#N)[C@@H]1NO,40
CN[C@H]1CN(C(C)C)C[C@H](/N=C\c2onnc2C#N)[C@H]1NO,9
CN[C@H]1CN(C(C)C)C[C@@H](/N=C/c2onnc2C#N)[C@H]1NO,0

C6H11Br (±0.7 kJ/mol)

isomer,ΔH relative to the lowest isomer listed (kJ/mol)
C[C@H]1CC[C@@H](Br)C1,2
C[C@H]1CC[C@H](Br)C1,0